Calculated conformers (isolated molecules, atoms numbered as in the SMILES, hydrogens last, machine-learned potential, ±0.1 kcal/mol)

COC(=O)C/N=C/CS:

conformer  shape                                                                                     ΔE (kcal/mol)
1          C1-O2-C3-O4 -1°; O2-C3-C5-N6 155°; C3-C5-N6-C7 99°; N6-C7-C8-S9 112°; C7-C8-S9-H18 -54°   0.00
2          C1-O2-C3-O4 2°; O2-C3-C5-N6 -155°; C3-C5-N6-C7 -96°; N6-C7-C8-S9 -112°; C7-C8-S9-H18 53°  0.00
3          C1-O2-C3-O4 -1°; O2-C3-C5-N6 -42°; C3-C5-N6-C7 114°; N6-C7-C8-S9 112°; C7-C8-S9-H18 -58°  0.64
4          C1-O2-C3-O4 1°; O2-C3-C5-N6 46°; C3-C5-N6-C7 -116°; N6-C7-C8-S9 116°; C7-C8-S9-H18 -63°   0.88
5          C1-O2-C3-O4 -2°; O2-C3-C5-N6 148°; C3-C5-N6-C7 85°; N6-C7-C8-S9 -121°; C7-C8-S9-H18 -76°  1.49

C=C[C@@H](OC/C=C/C=O)S(C)(=O)=O:

conformer  shape                                                                                       ΔE (kcal/mol)
1          C1-C2-C3-O4 2°; C2-C3-O4-C5 -150°; C3-O4-C5-C6 174°; O4-C5-C6-C7 132°; C6-C7-C8-O9 -179°    0.00
2          C1-C2-C3-O4 147°; C2-C3-O4-C5 -150°; C3-O4-C5-C6 77°; O4-C5-C6-C7 3°; C6-C7-C8-O9 179°      0.38
3          C1-C2-C3-O4 114°; C2-C3-O4-C5 38°; C3-O4-C5-C6 171°; O4-C5-C6-C7 -1°; C6-C7-C8-O9 180°      1.84
4          C1-C2-C3-O4 131°; C2-C3-O4-C5 -151°; C3-O4-C5-C6 69°; O4-C5-C6-C7 -126°; C6-C7-C8-O9 -179°  2.79

CCC(=O)C(=O)CP(C)C:

conformer  shape                                                                 ΔE (kcal/mol)
1          C1-C2-C3-O4 -3°; C2-C3-C5-O6 6°; C3-C5-C7-P8 93°; C5-C7-P8-C9 -42°    0.00
2          C1-C2-C3-O4 -1°; C2-C3-C5-O6 2°; C3-C5-C7-P8 94°; C5-C7-P8-C9 59°     0.00
3          C1-C2-C3-O4 100°; C2-C3-C5-O6 -5°; C3-C5-C7-P8 -94°; C5-C7-P8-C9 47°  0.74
4          C1-C2-C3-O4 1°; C2-C3-C5-O6 15°; C3-C5-C7-P8 87°; C5-C7-P8-C9 -178°   0.94
5          C1-C2-C3-O4 1°; C2-C3-C5-O6 -6°; C3-C5-C7-P8 -96°; C5-C7-P8-C9 69°    1.86

C=CC/N=C/C=C/[C@@H]1CO1:

conformer  shape                                                                      ΔE (kcal/mol)
1          C1-C2-C3-N4 126°; C2-C3-N4-C5 -119°; N4-C5-C6-C7 -180°; C6-C7-C8-C9 -150°  0.00
2          C1-C2-C3-N4 5°; C2-C3-N4-C5 -119°; N4-C5-C6-C7 -179°; C6-C7-C8-C9 -150°    0.02
3          C1-C2-C3-N4 -128°; C2-C3-N4-C5 121°; N4-C5-C6-C7 179°; C6-C7-C8-C9 67°     0.79
4          C1-C2-C3-N4 128°; C2-C3-N4-C5 -122°; N4-C5-C6-C7 180°; C6-C7-C8-C9 67°     0.81
5          C1-C2-C3-N4 -2°; C2-C3-N4-C5 123°; N4-C5-C6-C7 -179°; C6-C7-C8-C9 68°      0.83